**Reaction thermochemistry (computed, isolated molecules, 298.15 K, from a machine-learned potential, ±0.8 kcal/mol)**

| reaction | type | ΔH (kcal/mol) |
| --- | --- | --- |
| OCc1coc(Cc2ccccc2)n1 + O[N+](=O)[O-] (nitric acid) -> O=[N+]([O-])c1cccc(Cc2nc(CO)co2)c1 + O (water) | nitration of the aromatic ring with nitric acid | -30.3 |
| OCc1coc(Cc2ccccc2)n1 + C (methane) -> CO (methanol) + Cc1coc(Cc2ccccc2)n1 | exchange of groups with methane | 4.6 |
| OCc1coc(Cc2ccccc2)n1 + O[N+](=O)[O-] (nitric acid) -> O=[N+]([O-])c1ccc(Cc2nc(CO)co2)cc1 + O (water) | nitration of the aromatic ring with nitric acid | -30.3 |
| OCc1coc(Cc2ccccc2)n1 + ClCl (chlorine) -> OC(Cl)c1coc(Cc2ccccc2)n1 + Cl (hydrogen chloride) | chlorination of a saturated carbon | -32.5 |
| CC(=O)CC(=O)c1cccc(F)c1 + O (water) -> CC(O)(O)CC(=O)c1cccc(F)c1 | hydration of the carbonyl group | -7.4 |
| CC(=O)CC(=O)c1cccc(F)c1 + NO (hydroxylamine) -> CC(=O)CC(=NO)c1cccc(F)c1 + O (water) | oxime formation | -11.3 |
| CC(=O)CC(=O)c1cccc(F)c1 + O (water) -> CC(=O)CC(O)(O)c1cccc(F)c1 | hydration of the carbonyl group | -6.8 |
| CC(=O)CC(=O)c1cccc(F)c1 + ClCl (chlorine) -> O=C(CCl)CC(=O)c1cccc(F)c1 + Cl (hydrogen chloride) | chlorination of a saturated carbon | -25.0 |